Geometry and vibrations (computed, gas phase, Å, at the energy minimum)

Fc1ccc(-c2cccnc2CCl)cc1, C12H9ClFN:

24
Fc1ccc(-c2cccnc2CCl)cc1
F -3.28 0.90 -3.39
C -2.35 0.58 -2.47
C -2.52 -0.57 -1.73
C -1.55 -0.90 -0.78
C -0.45 -0.07 -0.57
C 0.57 -0.46 0.43
C 1.16 -1.72 0.34
C 2.12 -2.10 1.27
C 2.45 -1.20 2.28
N 1.89 0.00 2.40
C 0.98 0.37 1.49
C 0.39 1.73 1.72
Cl 1.44 3.01 1.02
C -0.32 1.09 -1.34
C -1.27 1.42 -2.30
H -3.38 -1.20 -1.90
H -1.67 -1.79 -0.19
H 0.88 -2.39 -0.46
H 2.60 -3.07 1.22
H 3.19 -1.45 3.03
H 0.34 1.93 2.78
H -0.58 1.84 1.25
H 0.54 1.73 -1.20
H -1.18 2.31 -2.90

Harmonic vibrations (cm^-1): 41, 65, 78, 95, 115, 202, 222, 266, 341, 360, 409, 424, 443, 494, 536, 565, 572, 604, 647, 692, 725, 738, 811, 819, 834, 836, 862, 870, 921, 964, 970, 987, 1002, 1022, 1037, 1089, 1113, 1126, 1177, 1181, 1211, 1268, 1272, 1295, 1303, 1315, 1326, 1334, 1431, 1469, 1486, 1489, 1556, 1609, 1634, 1637, 1659, 3111, 3178, 3181, 3185, 3186, 3201, 3211, 3216, 3218
Zero-point energy: 113.3 kcal/mol
Entropy at 298.15 K (vibrations below 60 cm^-1 counted as 60): 465.0 J/(mol K)
Rotational constants (GHz): 0.869, 0.351, 0.265

ON(C#Cc1ccccc1F)C(F)F, C9H6F3NO:

20
ON(C#Cc1ccccc1F)C(F)F
O -1.43 1.70 3.17
N -1.80 0.57 2.39
C -1.00 0.42 1.31
C -0.34 0.26 0.31
C 0.44 0.08 -0.86
C 1.34 1.06 -1.31
C 2.09 0.86 -2.46
C 1.96 -0.33 -3.18
C 1.08 -1.31 -2.76
C 0.34 -1.10 -1.61
F -0.51 -2.05 -1.19
C -1.89 -0.59 3.23
F -2.88 -0.40 4.11
F -0.77 -0.80 3.94
H -2.24 2.22 3.20
H 1.43 1.97 -0.74
H 2.77 1.62 -2.79
H 2.54 -0.48 -4.08
H 0.96 -2.24 -3.29
H -2.09 -1.45 2.61

Harmonic vibrations (cm^-1): 5, 42, 47, 91, 126, 175, 221, 252, 291, 298, 329, 392, 409, 468, 478, 536, 559, 567, 590, 603, 656, 734, 765, 768, 839, 870, 875, 960, 996, 1050, 1095, 1113, 1133, 1154, 1172, 1186, 1252, 1294, 1314, 1345, 1381, 1411, 1434, 1489, 1538, 1623, 1660, 2318, 3139, 3195, 3205, 3215, 3222, 3806
Zero-point energy: 85.3 kcal/mol
Entropy at 298.15 K (vibrations below 60 cm^-1 counted as 60): 471.0 J/(mol K)
Rotational constants (GHz): 1.717, 0.283, 0.256

CC(C)(C(F)F)[C@@]12CC[C@@H](N)O[C@H]1[C@@H](F)[C@@H](C=O)N2, C12H19F3N2O2:

38
CC(C)(C(F)F)[C@@]12CC[C@@H](N)O[C@H]1[C@@H](F)[C@@H](C=O)N2
C -1.58 -1.71 -1.15
C -0.24 -0.98 -0.92
C 0.38 -0.81 -2.32
C 0.70 -1.94 -0.17
F 0.10 -2.50 0.93
F 1.00 -3.01 -0.97
C -0.47 0.42 -0.18
C -1.73 0.44 0.71
C -1.53 -0.34 2.01
C -0.22 -0.03 2.75
N 0.02 -0.99 3.76
O 0.92 0.03 1.84
C 0.61 0.91 0.81
C 1.72 1.49 -0.02
F 2.53 0.52 -0.61
C 0.87 2.22 -1.07
C 1.52 2.36 -2.42
O 0.94 2.13 -3.45
N -0.45 1.59 -1.08
H -1.39 -2.62 -1.72
H -2.07 -1.99 -0.23
H -2.25 -1.08 -1.73
H 0.47 -1.78 -2.79
H 1.37 -0.36 -2.29
H -0.25 -0.20 -2.96
H 1.63 -1.49 0.15
H -1.92 1.49 0.93
H -2.62 0.08 0.19
H -2.34 -0.11 2.70
H -1.56 -1.41 1.83
H -0.28 0.97 3.20
H 0.11 -1.91 3.36
H 0.87 -0.77 4.27
H 0.16 1.82 1.25
H 2.39 2.15 0.53
H 0.78 3.26 -0.72
H 2.55 2.74 -2.41
H -0.73 1.39 -2.03

Harmonic vibrations (cm^-1): 74, 88, 91, 108, 118, 163, 166, 190, 210, 232, 237, 250, 259, 274, 301, 327, 333, 344, 364, 375, 402, 424, 426, 454, 490, 514, 520, 543, 550, 601, 620, 674, 677, 728, 772, 786, 832, 843, 854, 872, 883, 923, 942, 958, 964, 983, 1027, 1037, 1048, 1056, 1074, 1087, 1107, 1113, 1135, 1155, 1181, 1198, 1211, 1221, 1222, 1233, 1254, 1274, 1293, 1298, 1312, 1337, 1357, 1365, 1368, 1380, 1391, 1400, 1408, 1410, 1417, 1445, 1445, 1452, 1470, 1489, 1498, 1510, 1513, 1528, 1542, 1675, 1781, 2926, 2949, 2960, 3000, 3049, 3055, 3075, 3080, 3112, 3116, 3123, 3140, 3148, 3150, 3179, 3182, 3516, 3577, 3605
Zero-point energy: 199.3 kcal/mol
Entropy at 298.15 K (vibrations below 60 cm^-1 counted as 60): 545.5 J/(mol K)
Rotational constants (GHz): 0.559, 0.349, 0.295

N#Cc1ccc(NC(=O)N[SiH3])cc1, C8H9N3OSi:

22
N#Cc1ccc(NC(=O)N[SiH3])cc1
N 5.07 1.70 -2.57
C 4.04 1.39 -2.15
C 2.76 1.02 -1.62
C 2.63 0.60 -0.30
C 1.40 0.24 0.22
C 0.27 0.29 -0.59
N -1.01 -0.06 -0.16
C -1.38 -0.58 1.06
O -0.60 -0.82 1.97
N -2.72 -0.85 1.21
Si -3.22 -1.54 2.74
C 0.40 0.70 -1.92
C 1.63 1.07 -2.44
H 3.51 0.57 0.33
H 1.31 -0.09 1.25
H -1.74 0.06 -0.84
H -3.35 -0.65 0.46
H -2.59 -2.85 2.96
H -2.95 -0.62 3.85
H -4.68 -1.71 2.57
H -0.48 0.74 -2.56
H 1.72 1.39 -3.46

Harmonic vibrations (cm^-1): 29, 45, 79, 90, 138, 142, 212, 227, 266, 268, 323, 349, 411, 476, 484, 508, 548, 552, 627, 656, 699, 719, 729, 784, 804, 831, 838, 867, 910, 960, 965, 965, 977, 998, 1036, 1063, 1139, 1198, 1200, 1228, 1275, 1329, 1342, 1423, 1452, 1547, 1567, 1634, 1661, 1749, 2264, 2279, 2292, 2296, 3174, 3207, 3212, 3260, 3633, 3643
Zero-point energy: 99.5 kcal/mol
Entropy at 298.15 K (vibrations below 60 cm^-1 counted as 60): 472.5 J/(mol K)
Rotational constants (GHz): 3.319, 0.253, 0.236

O=C(Cc1ccccc1)[C@@H](O)c1ccncc1, C14H13NO2:

30
O=C(Cc1ccccc1)[C@@H](O)c1ccncc1
O 3.14 0.38 0.27
C 2.21 -0.40 0.36
C 1.60 -1.07 -0.84
C 0.56 -0.17 -1.46
C 0.90 1.11 -1.88
C -0.07 1.95 -2.41
C -1.39 1.52 -2.53
C -1.73 0.23 -2.13
C -0.76 -0.61 -1.60
C 1.62 -0.68 1.75
O 2.24 0.14 2.69
C 0.12 -0.48 1.74
C -0.42 0.80 1.64
C -1.80 0.93 1.56
N -2.65 -0.10 1.57
C -2.12 -1.32 1.68
C -0.75 -1.56 1.77
H 2.41 -1.27 -1.55
H 1.15 -2.02 -0.55
H 1.91 1.46 -1.77
H 0.20 2.95 -2.73
H -2.15 2.18 -2.94
H -2.75 -0.11 -2.21
H -1.03 -1.60 -1.27
H 1.82 -1.74 1.96
H 2.96 0.59 2.22
H 0.22 1.67 1.63
H -2.24 1.91 1.47
H -2.82 -2.14 1.71
H -0.38 -2.57 1.86

Harmonic vibrations (cm^-1): 27, 42, 61, 69, 83, 114, 197, 210, 244, 303, 331, 352, 380, 411, 424, 461, 475, 506, 560, 589, 626, 661, 673, 685, 711, 757, 760, 802, 820, 859, 879, 885, 906, 940, 955, 979, 990, 1002, 1008, 1008, 1019, 1051, 1086, 1089, 1101, 1112, 1152, 1174, 1202, 1213, 1216, 1230, 1244, 1253, 1281, 1300, 1335, 1343, 1369, 1380, 1428, 1445, 1478, 1490, 1530, 1532, 1615, 1633, 1646, 1651, 1760, 2980, 3059, 3117, 3166, 3177, 3177, 3181, 3184, 3190, 3199, 3203, 3209, 3690
Zero-point energy: 151.0 kcal/mol
Entropy at 298.15 K (vibrations below 60 cm^-1 counted as 60): 501.0 J/(mol K)
Rotational constants (GHz): 0.608, 0.518, 0.348

CC(=O)NC[C@@H](CO)C(C)(C)C, C9H19NO2:

31
CC(=O)NC[C@@H](CO)C(C)(C)C
C -0.23 3.91 -1.83
C -0.17 2.41 -1.70
O -0.80 1.68 -2.46
N 0.62 1.93 -0.72
C 0.82 0.51 -0.50
C -0.11 -0.09 0.56
C -1.57 0.09 0.13
O -1.88 -0.55 -1.10
C 0.31 -1.54 0.94
C 0.57 -2.41 -0.29
C 1.58 -1.48 1.79
C -0.79 -2.20 1.78
H 0.13 4.19 -2.82
H 0.35 4.43 -1.07
H -1.27 4.22 -1.76
H 1.08 2.59 -0.11
H 0.65 0.02 -1.46
H 1.87 0.36 -0.23
H 0.00 0.51 1.47
H -1.79 1.16 0.07
H -2.23 -0.33 0.88
H -1.59 0.06 -1.80
H -0.30 -2.43 -0.95
H 1.43 -2.06 -0.86
H 0.79 -3.43 0.03
H 1.41 -0.92 2.71
H 1.88 -2.49 2.06
H 2.41 -1.02 1.26
H -1.08 -1.57 2.62
H -1.68 -2.41 1.18
H -0.42 -3.14 2.17

Harmonic vibrations (cm^-1): 52, 56, 66, 92, 131, 171, 193, 226, 247, 270, 297, 307, 319, 331, 351, 388, 397, 447, 454, 457, 526, 606, 640, 648, 663, 750, 838, 881, 926, 946, 956, 963, 991, 1013, 1015, 1047, 1062, 1069, 1113, 1122, 1143, 1217, 1244, 1252, 1276, 1295, 1318, 1337, 1369, 1399, 1401, 1403, 1409, 1416, 1432, 1458, 1480, 1484, 1490, 1495, 1497, 1499, 1513, 1514, 1524, 1534, 1570, 1722, 2982, 3020, 3023, 3026, 3032, 3058, 3078, 3094, 3096, 3100, 3106, 3108, 3118, 3136, 3138, 3145, 3147, 3658, 3687
Zero-point energy: 175.1 kcal/mol
Entropy at 298.15 K (vibrations below 60 cm^-1 counted as 60): 490.4 J/(mol K)
Rotational constants (GHz): 1.725, 0.528, 0.474